**Heats of reaction, calculated (gas phase, 298.15 K, ±0.6 kcal/mol)**

reaction	type	ΔH (kcal/mol)	ΔG (kcal/mol)
C=C(C)C(=C)C=CF + ethylene, C=C → C=C(C)C1=CC(F)CCC1	Diels-Alder reaction with ethylene	-46.3	-32.2
C=C(C)C(=C)C=CF + methane, C → C=C(C)C=CF + propene, C=CC	exchange of groups with methane	4.4	2.2
C=C(C)C=CC(=C)C=O + ethylene, C=C → C=C(C)C1C=C(C=O)CCC1	Diels-Alder reaction with ethylene	-39.0	-25.5
C=C(C)C=CC(=C)C=O + hydrogen peroxide, OO → C=C(C)C=CC(=C)C(=O)O + water, O	oxidation of the C(=O)-H group with hydrogen peroxide	-85.6	-84.2
C=C(C)C=CC(=C)N + water, O → C=C(C)C=CC(C)(N)O	addition of water to the C=C bond	-9.2	2.1
C=C(C)C=CC(=C)N + bromine, BrBr → C=C(N)C=CC(C)(Br)CBr	addition of bromine to the C=C bond	-24.6	-13.0
C=C(C)C=CC1CC1 + bromine, BrBr → C=C(C)C(Br)C(Br)C1CC1	addition of bromine to the C=C bond	-26.0	-14.2
C=C(C)C=CC1CC1 + bromine, BrBr → CC(Br)(C=CC1CC1)CBr	addition of bromine to the C=C bond	-25.4	-13.8
C=C(C)C=CC=O + bromine, BrBr → C=C(C)C(Br)C(Br)C=O	addition of bromine to the C=C bond	-18.8	-7.6
C=C(C)C=CC=O + hydrogen, [H][H] → C=C(C)CCC=O	hydrogenation of the C=C bond	-21.7	-13.5
C=C(C)C=CS + hydrogen chloride, Cl → CC(C)(Cl)C=CS	addition of hydrogen chloride to the C=C bond	-12.3	-1.5
C=C(C)C=CS + bromine, BrBr → C=C(C)C(Br)C(S)Br	addition of bromine to the C=C bond	-21.3	-9.9
C=C(C=CC#N)CO + ethylene, C=C → N#CC1C=C(CO)CCC1	Diels-Alder reaction with ethylene	-39.6	-25.9
C=C(C=CC#N)CO + hydrogen bromide, Br → C=C(CO)C(Br)CC#N	addition of hydrogen bromide to the C=C bond	-12.3	-1.4
C=C(C=CC)CC + methane, C → C=C(C)C=CC + ethane, CC	exchange of groups with methane	1.8	0.8
C=C(C=CC)CC + chlorine, ClCl → C=C(C=CC)CCCl + hydrogen chloride, Cl	chlorination of a saturated carbon	-28.8	-28.6
C=C(C=CC=O)C1CO1 + hydroxylamine, NO → C=C(C=CC=NO)C1CO1 + water, O	oxime formation	-13.9	-12.5
C=C(C=CC=O)C1CO1 + bromine, BrBr → O=CC=CC(Br)(CBr)C1CO1	addition of bromine to the C=C bond	-22.3	-10.6
C=C(C=CC=O)[N+](=O)[O-] + bromine, BrBr → C=C(C(Br)C(Br)C=O)[N+](=O)[O-]	addition of bromine to the C=C bond	-20.5	-8.3
C=C(C=CC=O)[N+](=O)[O-] + hydrogen bromide, Br → C=C(CC(Br)C=O)[N+](=O)[O-]	addition of hydrogen bromide to the C=C bond	-13.8	-2.6
C=C(C=CCCO)OC + water, O → C=C(CC(O)CCO)OC	addition of water to the C=C bond	-10.3	1.4
C=C(C=CCCO)OC + hydrogen bromide, Br → C=C(OC)C(Br)CCCO	addition of hydrogen bromide to the C=C bond	-12.5	-1.4